Conformers of C=CO[C@@H](/C=C\C#N)c1ccc(F)cc1 (computed, isolated molecules, atoms numbered as in the SMILES, hydrogens last, ±0.1 kcal/mol)

conformer,shape,ΔE (kcal/mol)
1,C1-C2-O3-C4 3°; C2-O3-C4-C5 165°; O3-C4-C5-C6 -142°; O3-C4-C9-C10 -31°,0.00
2,C1-C2-O3-C4 2°; C2-O3-C4-C5 75°; O3-C4-C5-C6 -141°; O3-C4-C9-C10 -33°,0.32
3,C1-C2-O3-C4 174°; C2-O3-C4-C5 170°; O3-C4-C5-C6 -143°; O3-C4-C9-C10 -32°,1.36